Computed bonds broken and formed (isolated molecules, 298.15 K, bond dissociation enthalpies in kJ/mol, ±2 kJ/mol)

CC#CCPS + N -> NS + CC#CCP: ΔH 123 kJ/mol
  broken: S-P in CC#CCPS 295, N-H in N 449
  formed: S-N in NS 279, P-H in CC#CCP 342

O=CC1(Cl)CC1C=NO + ClCl -> O=CC1(Cl)CC1(Cl)C=NO + Cl: ΔH -97 kJ/mol
  broken: C-H in O=CC1(Cl)CC1C=NO 407, Cl-Cl in ClCl 242
  formed: C-Cl in O=CC1(Cl)CC1(Cl)C=NO 315, H-Cl in Cl 431

CC(=O)Oc1ccc([N+](=O)[O-])cn1 + N -> N[N+](=O)[O-] + CC(=O)Oc1ccccn1: ΔH 60 kJ/mol
  broken: N-C in CC(=O)Oc1ccc([N+](=O)[O-])cn1 304, N-H in N 449
  formed: N-N in N[N+](=O)[O-] 215, C-H in CC(=O)Oc1ccccn1 478

CC(=O)NCOC(=O)C(O)OC(C)=O + OO -> CC(=O)OC(O)O + CC(=O)NCOC(=O)O: ΔH -312 kJ/mol
  broken: C-C in CC(=O)NCOC(=O)C(O)OC(C)=O 373, O-O in OO 210
  formed: C-O in CC(=O)OC(O)O 435, C-O in CC(=O)NCOC(=O)O 460